# Geometry, calculated (gas phase, Å, at the energy minimum)

18
C7H9NO
H 4.201 -3.630 -0.499
H -1.547 3.413 -0.094
C -0.792 -0.601 -0.269
C -2.170 1.502 0.085
H -2.852 0.925 0.716
C 2.693 -1.968 -0.179
C 3.489 -2.856 -0.352
C 1.707 -0.909 0.022
C -0.811 0.822 0.130
H -2.557 1.400 -0.933
H -1.838 2.976 1.423
H 0.207 -2.393 -0.625
C 0.311 -1.360 -0.317
N -2.195 2.890 0.480
O 0.188 1.427 0.474
H 1.740 -0.558 1.054
H 1.968 -0.035 -0.577
H -1.742 -1.045 -0.539

Structure: C#CC/C=C\C(=O)CN

17
C7H8O2
H 0.327 0.254 2.121
C -0.643 1.470 0.010
O -1.685 3.207 -1.281
H 2.048 -1.573 1.846
H -0.279 1.906 -2.036
C 0.418 -0.362 1.233
H 0.482 -2.261 2.174
O -0.769 2.203 0.972
H -1.609 3.473 -0.354
H -1.859 1.200 -1.710
C 1.146 -2.509 0.204
C -1.128 1.930 -1.344
C 1.050 -1.709 1.421
C -0.034 0.126 0.077
H 1.283 -3.744 -1.691
C 1.216 -3.160 -0.807
H 0.035 -0.451 -0.837

Structure: C#CC/C=C/C(=O)CO

17
C7H8O2
O 1.670 0.193 -0.288
O 2.579 0.246 -2.751
H 0.832 -0.796 -3.067
C -0.631 -0.024 -0.842
C 1.198 0.125 -2.600
H 0.409 -0.815 1.671
H -1.301 -0.074 -1.691
H -2.215 -0.179 0.500
H 2.933 0.292 -1.852
H 0.210 0.901 1.724
C -1.141 -0.084 0.396
C -0.352 -0.033 1.677
H -2.544 -0.372 4.672
C 0.803 0.104 -1.141
C -1.203 -0.167 2.857
C -1.922 -0.277 3.817
H 0.676 0.960 -3.082

Structure: C#CC/C=C\C(=O)CO

24
C9H13OP
C 2.409 -1.972 0.410
C -5.017 0.203 -0.680
H -2.133 -0.873 0.245
C 1.873 0.732 1.116
H 2.043 0.929 -1.975
H -2.154 1.886 -0.828
P 2.928 -0.275 -0.048
C -3.921 0.150 -0.182
C 2.015 -0.105 -1.635
H 2.848 -2.663 -0.309
C -1.685 1.179 -0.155
C -2.582 0.107 0.403
H 1.327 -2.095 0.419
C 0.403 0.455 1.006
H 2.530 -0.712 -2.379
C -0.378 1.331 0.105
O -0.112 -0.475 1.609
H 0.151 2.149 -0.367
H 0.977 -0.434 -1.575
H 2.100 1.781 0.926
H -5.986 0.238 -1.111
H 2.797 -2.219 1.397
H -2.645 0.211 1.488
H 2.212 0.472 2.119

Structure: C#CC/C=C\C(=O)CP(C)C